**Calculated conformers (isolated molecules, atoms numbered as in the SMILES, hydrogens last, ±0.004 eV)**

**CN(/C=C/CF)Cc1ccc(Cl)cc1**

conformer: shape | relative energy (eV)
1: C1-N2-C3-C4 -6°; C3-C4-C5-F6 -110°; C1-N2-C7-C8 -60°; N2-C7-C8-C9 -44° | 0.000
2: C1-N2-C3-C4 -7°; C3-C4-C5-F6 -108°; C1-N2-C7-C8 -59°; N2-C7-C8-C9 127° | 0.001
3: C1-N2-C3-C4 -9°; C3-C4-C5-F6 -112°; C1-N2-C7-C8 68°; N2-C7-C8-C9 -143° | 0.009
4: C1-N2-C3-C4 -5°; C3-C4-C5-F6 105°; C1-N2-C7-C8 -61°; N2-C7-C8-C9 -46° | 0.009
5: C1-N2-C3-C4 -152°; C3-C4-C5-F6 108°; C1-N2-C7-C8 -144°; N2-C7-C8-C9 24° | 0.055

**CC(C)[C@H](O)C(=O)CCC(=O)O**

1: C1-C2-C4-O5 62°; C2-C4-O5-H21 -127°; C2-C4-C6-O7 123°; C4-C6-C8-C9 -153°; C6-C8-C9-C10 67°; hydrogen bond O5-H···O7 1.99 Å | 0.000
2: C1-C2-C4-O5 59°; C2-C4-O5-H21 -80°; C2-C4-C6-O7 -19°; C4-C6-C8-C9 -133°; C6-C8-C9-C10 65°; hydrogen bond O5-H···O11 2.01 Å | 0.075
3: C1-C2-C4-O5 70°; C2-C4-O5-H21 -125°; C2-C4-C6-O7 116°; C4-C6-C8-C9 -147°; C6-C8-C9-C10 65°; hydrogen bond O5-H···O7 1.97 Å | 0.084
4: C1-C2-C4-O5 -164°; C2-C4-O5-H21 -84°; C2-C4-C6-O7 -15°; C4-C6-C8-C9 -135°; C6-C8-C9-C10 64°; hydrogen bond O5-H···O11 2.00 Å | 0.140

**C[C@H]1CC[C@H]1c1ccc([N+](=O)[O-])cc1**

1: C4-C5-C6-C7 -12°; C8-C9-N10-O11 179° | 0.000
2: C4-C5-C6-C7 -164°; C8-C9-N10-O11 0° | 0.018

**CC(=O)N[C@H]1CC[C@H]1[N+](=O)[O-]**

1: C1-C2-N4-C5 177°; C2-N4-C5-C6 149°; C7-C8-N9-O10 -144° | 0.000
2: C1-C2-N4-C5 172°; C2-N4-C5-C6 157°; C7-C8-N9-O10 -150° | 0.000
3: C1-C2-N4-C5 177°; C2-N4-C5-C6 78°; C7-C8-N9-O10 -4°; hydrogen bond N4-H···O11 2.18 Å | 0.075
4: C1-C2-N4-C5 -179°; C2-N4-C5-C6 83°; C7-C8-N9-O10 38°; hydrogen bond N4-H···O10 2.10 Å | 0.092
5: C1-C2-N4-C5 -5°; C2-N4-C5-C6 173°; C7-C8-N9-O10 -164° | 0.156